**Conformers (computed, isolated molecules, atoms numbered as in the SMILES, hydrogens last, from a machine-learned potential, ±0.1 kcal/mol)**

CSC(=S)Cc1ccc(C#N)cc1

| conformer | shape | ΔE (kcal/mol) |
| --- | --- | --- |
| 1 | C1-S2-C3-S4 1°; S2-C3-C5-C6 96°; C3-C5-C6-C7 -93° | 0.00 |
| 2 | C1-S2-C3-S4 2°; S2-C3-C5-C6 91°; C3-C5-C6-C7 79° | 0.02 |

CSC(=S)Cc1ccc(F)cc1

| conformer | shape | ΔE (kcal/mol) |
| --- | --- | --- |
| 1 | C1-S2-C3-S4 -3°; S2-C3-C5-C6 -94°; C3-C5-C6-C7 -84° | 0.00 |
| 2 | C1-S2-C3-S4 -2°; S2-C3-C5-C6 -89°; C3-C5-C6-C7 -78° | 0.01 |
| 3 | C1-S2-C3-S4 2°; S2-C3-C5-C6 98°; C3-C5-C6-C7 -89° | 0.03 |
| 4 | C1-S2-C3-S4 2°; S2-C3-C5-C6 -40°; C3-C5-C6-C7 -75° | 0.77 |
| 5 | C1-S2-C3-S4 -177°; S2-C3-C5-C6 71°; C3-C5-C6-C7 -147° | 4.41 |